# Computed enthalpies of isomers (gas phase, 298.15 K, ±0.9 kJ/mol)

## C9H8BrNO

isomer                   ΔH relative to the lowest isomer listed (kJ/mol)
NC(=O)c1cccc(/C=C/Br)c1  0.0
NC(=O)c1cccc(/C=C\Br)c1  2.8

## C7H10O4

isomer                         ΔH relative to the lowest isomer listed (kJ/mol)
COC(=O)[C@@H]1C[C@H]1OC(C)=O   0.0
COC(=O)[C@@H]1C[C@@H]1OC(C)=O  3.7